## Bond strengths, computed (isolated molecules, 298.15 K, from a machine-learned potential, ±1.8 kJ/mol)

### NCOCC=O

bond	radicals formed	bond dissociation enthalpy (kJ/mol)
C-O	NC[O] + [CH2]C=O	319.0
C-C	[CH2]OCN + formyl radical, [CH]=O	326.2
C-H	NCO[CH]C=O + hydrogen atom, [H]	340.8
C-O	[CH2]N + [O]CC=O	352.0
C-N	amino radical, [NH2] + [CH2]OCC=O	369.8
C-H	NCOC[C]=O + hydrogen atom, [H]	371.1
C-H	N[CH]OCC=O + hydrogen atom, [H]	397.5
N-H	[NH]COCC=O + hydrogen atom, [H]	426.9

### NCOCCCO

bond	radicals formed	bond dissociation enthalpy (kJ/mol)
C-O	[CH2]N + [O]CCCO	351.2
C-O	NC[O] + [CH2]CCO	361.8
C-C	[CH2]OCN + [CH2]CO	365.2
C-N	amino radical, [NH2] + [CH2]OCCCO	366.4
C-C	[CH2]COCN + [CH2]O	368.6
C-H	NCOCC[CH]O + hydrogen atom, [H]	386.9
C-H	NCO[CH]CCO + hydrogen atom, [H]	395.1
C-H	N[CH]OCCCO + hydrogen atom, [H]	396.7
C-O	[CH2]CCOCN + hydroxyl radical, [OH]	397.7
C-H	NCOC[CH]CO + hydrogen atom, [H]	419.6
N-H	[NH]COCCCO + hydrogen atom, [H]	429.4
O-H	NCOCCC[O] + hydrogen atom, [H]	439.3

### NCOCCO

bond	radicals formed	bond dissociation enthalpy (kJ/mol)
C-O	[CH2]N + [O]CCO	351.6
C-C	[CH2]OCN + [CH2]O	352.6
C-O	NC[O] + [CH2]CO	362.1
C-N	amino radical, [NH2] + [CH2]OCCO	367.5
C-H	NCOC[CH]O + hydrogen atom, [H]	389.7
C-H	N[CH]OCCO + hydrogen atom, [H]	396.0
C-O	[CH2]COCN + hydroxyl radical, [OH]	400.9
C-H	NCO[CH]CO + hydrogen atom, [H]	401.2
N-H	[NH]COCCO + hydrogen atom, [H]	427.5
O-H	NCOCC[O] + hydrogen atom, [H]	446.0

### NCOCS

bond	radicals formed	bond dissociation enthalpy (kJ/mol)
C-S	[CH2]OCN + sulfanyl radical, [SH]	300.7
C-O	NC[O] + [CH2]S	333.4
C-O	[CH2]N + [O]CS	350.8
S-H	NCOC[S] + hydrogen atom, [H]	364.5
C-N	amino radical, [NH2] + [CH2]OCS	371.3
C-H	NCO[CH]S + hydrogen atom, [H]	392.2
C-H	N[CH]OCS + hydrogen atom, [H]	397.9
N-H	[NH]COCS + hydrogen atom, [H]	429.1

### NCOCc1ccc(F)cc1

bond	radicals formed	bond dissociation enthalpy (kJ/mol)
C-O	NC[O] + [CH2]c1ccc(F)cc1	303.5
C-H	NCO[CH]c1ccc(F)cc1 + hydrogen atom, [H]	348.7
C-O	[CH2]N + [O]Cc1ccc(F)cc1	351.6
C-N	amino radical, [NH2] + [CH2]OCc1ccc(F)cc1	369.4
C-H	N[CH]OCc1ccc(F)cc1 + hydrogen atom, [H]	398.3
C-C	[CH2]OCN + Fc1cc[c]cc1	415.7
N-H	[NH]COCc1ccc(F)cc1 + hydrogen atom, [H]	428.3
C-H	NCOCc1[c]cc(F)cc1 + hydrogen atom, [H]	472.6
C-H	NCOCc1c[c]c(F)cc1 + hydrogen atom, [H]	481.8
C-F	NCOCc1cc[c]cc1 + fluorine atom, [F]	529.7

### Nc1ccc(COCBr)cc1

bond	radicals formed	bond dissociation enthalpy (kJ/mol)
C-Br	[CH2]OCc1ccc(N)cc1 + bromine atom, [Br]	296.0
C-O	[CH2]c1ccc(N)cc1 + [O]CBr	310.5
C-H	Nc1ccc([CH]OCBr)cc1 + hydrogen atom, [H]	362.7
C-O	Nc1ccc(C[O])cc1 + [CH2]Br	370.8
N-H	[NH]c1ccc(COCBr)cc1 + hydrogen atom, [H]	383.6
C-H	Nc1ccc(CO[CH]Br)cc1 + hydrogen atom, [H]	408.4
C-C	Nc1cc[c]cc1 + [CH2]OCBr	432.7
C-N	amino radical, [NH2] + BrCOCc1cc[c]cc1	438.6
C-H	Nc1c[c]c(COCBr)cc1 + hydrogen atom, [H]	473.8
C-H	Nc1[c]cc(COCBr)cc1 + hydrogen atom, [H]	474.5